## Heats of reaction (calculated, gas phase, 298.15 K, ±0.8 kcal/mol)

| reaction | type | heat of reaction (kcal/mol) |
| --- | --- | --- |
| CC(C)(C)C1CCC([Si](C)(C)C)CC1 + C (methane) -> CC(C)C (isobutane) + CC1CCC([Si](C)(C)C)CC1 | exchange of groups with methane | 1.8 |
| N#Cc1ccc([SiH2]OCC2CO2)cc1 + O[N+](=O)[O-] (nitric acid) -> N#Cc1ccc([SiH2]OCC2CO2)c([N+](=O)[O-])c1 + O (water) | nitration of the aromatic ring with nitric acid | -31.6 |
| CC(=O)CCC(=O)c1ccc(Cl)cc1 + C#N (hydrogen cyanide) -> CC(O)(C#N)CCC(=O)c1ccc(Cl)cc1 | addition of hydrogen cyanide to the carbonyl group | -11.1 |
| c1ccc2cc(C3CC3)ccc2c1 + ClCl (chlorine) -> ClC1(c2ccc3ccccc3c2)CC1 + Cl (hydrogen chloride) | chlorination of a saturated carbon | -28.4 |
| COC(N)CCN + ClCl (chlorine) -> NCCC(N)OCCl + Cl (hydrogen chloride) | chlorination of a saturated carbon | -32.8 |
| NCCNS(=O)(=O)c1cccc(S)c1 + O[N+](=O)[O-] (nitric acid) -> NCCNS(=O)(=O)c1cccc(S)c1[N+](=O)[O-] + O (water) | nitration of the aromatic ring with nitric acid | -21.4 |
| CP(C)C1CCCO1 + ClCl (chlorine) -> CP(C)C1OCCC1Cl + Cl (hydrogen chloride) | chlorination of a saturated carbon | -30.1 |
| C=C(C=CCCO)CCl + C=C (ethylene) -> OCCC1C=C(CCl)CCC1 | Diels-Alder reaction with ethylene | -40.3 |
| CN(C)CCCCCCc1ccccc1 + ClCl (chlorine) -> CN(CCl)CCCCCCc1ccccc1 + Cl (hydrogen chloride) | chlorination of a saturated carbon | -34.5 |
| C=CC(N)NC=CCc1ccccc1 + Cl (hydrogen chloride) -> C=CC(N)NCC(Cl)Cc1ccccc1 | addition of hydrogen chloride to the C=C bond | -10.3 |
| C=CCOC=CC(=O)OC + O (water) -> C=CCOCC(O)C(=O)OC | addition of water to the C=C bond | -3.5 |